## Bond lengths and angles of O=[N+]([O-])N1CC[C@H](Cc2ccccc2)C1, computed (isolated molecules, atoms numbered as in the SMILES, hydrogens last)

bond	length (Å)
O1=N2	1.225
N2-O3	1.224
N2-N4	1.358
N4-C5	1.463
C5-C6	1.521
C6-C7	1.530
C7-C8	1.525
C8-C9	1.504
C9:C10	1.394
C10:C11	1.391
C11:C12	1.390
C12:C13	1.391
C13:C14	1.390
C7-C15	1.531
C15-N4	1.465
C14:C9	1.395

angle	value (degrees)
O1-N2-O3	126.1
O1-N2-N4	116.6
O3-N2-N4	117.2
N2-N4-C5	117.8
N2-N4-C15	118.6
C5-N4-C15	113.1
N4-C5-C6	101.2
C5-C6-C7	103.3
C6-C7-C8	114.6
C6-C7-C15	103.3
C8-C7-C15	113.2
C7-C8-C9	112.0
C8-C9-C10	121.0
C8-C9-C14	120.4